## Binding of pairs of molecules, calculated (gas phase, best geometry found, against the relaxed molecules far apart, ±0.4 kJ/mol)

pair	interaction energy (kJ/mol)	closest contact
C/C=N/O with CC (ethane)	-8.5	N···H 2.76 Å
C=C (ethylene) with c1ccncc1 (pyridine)	-9.8	H···H 2.65 Å
CC=C=CCN with c1ccccc1 (benzene)	-16.0	H···H 2.61 Å
O (water) with NC=O (formamide)	-41.2	H···O 1.89 Å